## Computed enthalpies of isomers of C5H14N2O2S (isolated molecules, 298.15 K, from a machine-learned potential, ±0.2 kcal/mol)

isomer	ΔH relative to the lowest isomer listed (kcal/mol)
CN(C)C[C@](N)(O)[S@@](C)=O	0.8
CN(C)C[C@](N)(O)[S@](C)=O	0.0